Enthalpies of homolysis (computed, gas phase, 298.15 K, ±0.02 eV):

CP(C)c1cocn1

bond	radicals formed	enthalpy of homolysis (eV)
C-P	[CH3] + C[P]c1cocn1	3.115
C-P	C[P]C + [c]1cocn1	4.086
C-H	[CH2]P(C)c1cocn1 + [H]	4.295
C-H	CP(C)c1[c]ocn1 + [H]	5.275
C-H	CP(C)c1co[c]n1 + [H]	5.113

C=COCCC

bond	radicals formed	enthalpy of homolysis (eV)
C-O	[CH]=C + CCC[O]	4.386
C-O	C=C[O] + [CH2]CC	2.881
C-C	[CH2]OC=C + [CH2]C	3.836
C-C	[CH2]COC=C + [CH3]	3.930
C-H	[CH]=COCCC + [H]	4.896
C-H	C=[C]OCCC + [H]	4.753
C-H	C=CO[CH]CC + [H]	4.216
C-H	C=COC[CH]C + [H]	4.336
C-H	[CH2]CCOC=C + [H]	4.409

C=CC(OC=Cc1ccncc1)[Si](C)(C)C

bond	radicals formed	enthalpy of homolysis (eV)
C-C	[CH]=C + C[Si](C)(C)[CH]OC=Cc1ccncc1	4.099
C-O	C=C[CH][Si](C)(C)C + [O]C=Cc1ccncc1	1.879
C-O	C=CC([O])[Si](C)(C)C + [CH]=Cc1ccncc1	3.924
C-C	[CH]=COC(C=C)[Si](C)(C)C + [c]1ccncc1	5.157
C-Si	C=C[CH]OC=Cc1ccncc1 + C[Si](C)C	3.168
C-Si	C=CC(OC=Cc1ccncc1)[Si](C)C + [CH3]	4.053
C-H	[CH]=CC(OC=Cc1ccncc1)[Si](C)(C)C + [H]	4.877
C-H	C=[C]C(OC=Cc1ccncc1)[Si](C)(C)C + [H]	4.692
C-H	C=C[C](OC=Cc1ccncc1)[Si](C)(C)C + [H]	3.562
C-H	C=CC(O[C]=Cc1ccncc1)[Si](C)(C)C + [H]	4.724
C-H	C=CC(OC=[C]c1ccncc1)[Si](C)(C)C + [H]	4.631
C-H	C=CC(OC=Cc1[c]cncc1)[Si](C)(C)C + [H]	4.907
C-H	C=CC(OC=Cc1c[c]ncc1)[Si](C)(C)C + [H]	4.649
C-H	[CH2][Si](C)(C)C(C=C)OC=Cc1ccncc1 + [H]	4.383

O=C(OCF)OCCO

bond	radicals formed	enthalpy of homolysis (eV)
C-O	O=[C]OCCO + [O]CF	4.218
C-O	[O]C(=O)OCCO + [CH2]F	4.105
C-F	[CH2]OC(=O)OCCO + [F]	5.026
C-O	O=[C]OCF + [O]CCO	4.450
C-O	[O]C(=O)OCF + [CH2]CO	4.001
C-C	[CH2]OC(=O)OCF + [CH2]O	3.825
C-O	[CH2]COC(=O)OCF + [OH]	4.148
C-H	O=C(O[CH]F)OCCO + [H]	4.464
C-H	O=C(O[CH]CO)OCF + [H]	4.337
C-H	O=C(OCF)OC[CH]O + [H]	3.974
O-H	[O]CCOC(=O)OCF + [H]	4.646